Calculated vibrations (gas phase, harmonic)

**CO[P@](=O)(O)OC[C@@H]1CO1, C4H9O5P**

Frequencies (harmonic, cm-1): 44, 68, 95, 109, 178, 217, 226, 231, 345, 373, 383, 436, 497, 538, 613, 679, 753, 796, 849, 865, 942, 976, 996, 1068, 1106, 1125, 1143, 1168, 1191, 1193, 1196, 1218, 1282, 1315, 1348, 1417, 1443, 1487, 1508, 1511, 1516, 1530, 3054, 3056, 3108, 3138, 3142, 3152, 3173, 3243, 3516
Zero-point energy: 386.2 kJ/mol
Entropy at 298.15 K (vibrations below 60 cm^-1 counted as 60): 429.1 J/(mol K)
Rotational constants (GHz): 2.530, 0.775, 0.722

**O=P(O)(O)OCC(O)O, C2H7O6P**

Frequencies (harmonic, cm-1): 96, 110, 170, 184, 210, 241, 341, 360, 366, 388, 449, 470, 486, 535, 644, 727, 754, 786, 877, 934, 943, 986, 1066, 1092, 1131, 1146, 1175, 1269, 1292, 1307, 1365, 1422, 1445, 1501, 1510, 3059, 3072, 3148, 3542, 3634, 3820, 3862
Zero-point energy: 310.5 kJ/mol
Entropy at 298.15 K (vibrations below 60 cm^-1 counted as 60): 396.9 J/(mol K)
Rotational constants (GHz): 2.517, 1.095, 1.087

**C=C(/C=C/C#N)COC, C7H9NO**

Frequencies (harmonic, cm-1): 51, 112, 116, 131, 151, 188, 228, 326, 385, 401, 448, 521, 546, 640, 719, 857, 891, 942, 954, 991, 993, 1023, 1045, 1152, 1187, 1225, 1285, 1313, 1332, 1363, 1394, 1455, 1480, 1497, 1502, 1515, 1643, 1682, 2272, 3003, 3010, 3067, 3090, 3147, 3149, 3169, 3212, 3240
Zero-point energy: 383.1 kJ/mol
Entropy at 298.15 K (vibrations below 60 cm^-1 counted as 60): 408.4 J/(mol K)
Rotational constants (GHz): 2.627, 0.924, 0.757

**COc1nc2ncnc(Cl)c2nc1CCO, C9H9ClN4O2**

Frequencies (harmonic, cm-1): 36, 58, 97, 117, 150, 152, 178, 186, 196, 229, 278, 296, 372, 409, 432, 453, 470, 493, 519, 540, 572, 635, 655, 680, 710, 759, 813, 840, 868, 893, 969, 988, 1014, 1054, 1067, 1104, 1153, 1177, 1184, 1213, 1227, 1252, 1265, 1284, 1344, 1387, 1396, 1405, 1434, 1437, 1455, 1474, 1486, 1495, 1506, 1509, 1521, 1589, 1604, 1644, 3026, 3040, 3068, 3081, 3108, 3152, 3187, 3202, 3786
Zero-point energy: 486.7 kJ/mol
Entropy at 298.15 K (vibrations below 60 cm^-1 counted as 60): 492.9 J/(mol K)
Rotational constants (GHz): 0.592, 0.436, 0.255

**C[S@](=O)[C@H]1N[C@H]1c1ccc(F)cc1, C9H10FNOS**

Frequencies (harmonic, cm-1): 28, 49, 59, 135, 160, 207, 222, 260, 312, 342, 369, 410, 420, 489, 493, 540, 566, 642, 655, 695, 707, 772, 828, 837, 859, 885, 904, 950, 957, 972, 976, 1034, 1066, 1090, 1101, 1114, 1152, 1176, 1210, 1248, 1266, 1305, 1318, 1325, 1332, 1344, 1420, 1440, 1456, 1472, 1557, 1642, 1661, 3044, 3134, 3149, 3158, 3161, 3180, 3190, 3217, 3219, 3376
Zero-point energy: 462.1 kJ/mol
Entropy at 298.15 K (vibrations below 60 cm^-1 counted as 60): 457.3 J/(mol K)
Rotational constants (GHz): 1.570, 0.406, 0.381

**C[S@](=O)[C@@H]1N[C@@H]1c1ccc(F)cc1, C9H10FNOS**

Frequencies (harmonic, cm-1): 21, 46, 56, 129, 138, 206, 221, 259, 283, 353, 372, 401, 414, 420, 498, 520, 584, 643, 685, 707, 722, 774, 832, 840, 860, 907, 918, 940, 951, 962, 973, 980, 1035, 1074, 1105, 1112, 1155, 1168, 1176, 1230, 1256, 1268, 1317, 1323, 1325, 1352, 1437, 1445, 1458, 1473, 1558, 1642, 1661, 3042, 3133, 3143, 3149, 3158, 3186, 3200, 3218, 3218, 3526
Zero-point energy: 461.5 kJ/mol
Entropy at 298.15 K (vibrations below 60 cm^-1 counted as 60): 461.0 J/(mol K)
Rotational constants (GHz): 1.425, 0.401, 0.361